Calculated forces (hartree/bohr, ±0.00018) and positions (bohr), distorted molecules. Atoms in the order of the SMILES, hydrogens last

C=CCOC/C=C\N

Energy above the relaxed shape: 0.0116 hartree

Forces:
C1 0.0063 0.0050 -0.0060
C2 0.0067 -0.0059 0.0021
C3 -0.0087 0.0060 -0.0448
O4 -0.0001 0.0012 0.0104
C5 0.0055 0.0200 0.0666
C6 0.0204 0.0300 -0.0178
C7 -0.0057 -0.0107 0.0098
N8 -0.0153 0.0220 -0.0621
H9 -0.0061 -0.0038 0.0016
H10 0.0006 -0.0012 0.0020
H11 -0.0084 0.0072 0.0028
H12 0.0107 0.0033 0.0137
H13 -0.0001 -0.0160 0.0189
H14 0.0011 -0.0077 -0.0100
H15 -0.0126 -0.0165 -0.0356
H16 -0.0112 -0.0187 -0.0023
H17 0.0039 0.0108 -0.0061
H18 0.0260 -0.0095 0.0384
H19 -0.0130 -0.0157 0.0185

Positions:
C1 4.343 2.885 -1.446
C2 3.884 0.473 -1.990
C3 1.321 -0.691 -1.915
O4 -0.540 1.100 -1.330
C5 -3.019 0.023 -1.271
C6 -3.427 -1.905 0.895
C7 -2.471 -1.617 3.225
N8 -1.131 0.437 4.142
H9 6.247 3.666 -1.551
H10 2.809 4.178 -1.057
H11 5.437 -0.825 -2.475
H12 0.800 -1.452 -3.848
H13 1.263 -2.282 -0.701
H14 -4.206 1.682 -0.820
H15 -3.421 -0.736 -3.029
H16 -4.505 -3.515 0.467
H17 -2.888 -3.109 4.620
H18 -0.093 0.172 5.601
H19 -0.260 1.532 2.751

O[C@H](/C=C/OC(F)(F)F)c1ccc(Cl)cc1

Energy above the relaxed shape: 0.0239 hartree

Forces:
O1 0.0094 -0.0042 -0.0091
C2 0.0185 0.0639 0.0201
C3 -0.0363 -0.0396 -0.0254
C4 0.0058 -0.0056 -0.0182
O5 0.0105 0.0214 0.0285
C6 -0.0035 0.0250 -0.0355
F7 0.0029 -0.0084 0.0193
F8 0.0122 -0.0194 -0.0057
F9 -0.0109 -0.0031 0.0074
C10 -0.0561 0.0298 -0.0023
C11 0.0520 -0.0228 -0.0038
C12 -0.0192 0.0523 -0.0243
C13 0.0195 -0.0545 0.0267
Cl14 -0.0104 0.0100 -0.0029
C15 -0.0482 0.0012 0.0103
C16 0.0562 -0.0671 0.0198
H17 -0.0010 -0.0005 -0.0009
H18 0.0014 -0.0213 0.0075
H19 0.0011 0.0028 0.0066
H20 -0.0050 -0.0022 0.0029
H21 -0.0057 0.0244 -0.0106
H22 -0.0072 -0.0020 0.0046
H23 0.0051 0.0110 -0.0057
H24 0.0089 0.0089 -0.0091

Positions:
O1 -1.095 2.662 2.718
C2 -0.442 2.279 0.081
C3 -2.432 0.817 -1.009
C4 -4.361 -0.185 0.280
O5 -6.092 -1.796 -1.005
C6 -7.949 -2.687 0.558
F7 -7.057 -4.053 2.390
F8 -9.372 -0.781 1.550
F9 -9.366 -4.088 -0.935
C10 2.216 1.219 -0.246
C11 3.974 2.551 -1.551
C12 6.447 1.510 -1.845
C13 6.929 -0.768 -0.873
Cl14 9.943 -2.207 -1.113
C15 5.140 -2.131 0.484
C16 2.635 -1.061 0.763
H17 0.313 3.484 3.517
H18 -0.459 4.232 -0.839
H19 -2.316 0.368 -3.025
H20 -4.616 0.121 2.269
H21 3.557 4.319 -2.324
H22 7.916 2.510 -2.896
H23 5.473 -4.012 1.284
H24 1.189 -2.119 1.831

N#Cc1ccc(/C=N\O)cc1

Energy above the relaxed shape: 0.0631 hartree

Forces:
N1 0.0786 0.1052 0.1177
C2 -0.0971 -0.1153 -0.1508
C3 0.0019 -0.0273 -0.0069
C4 0.0291 -0.0124 0.0376
C5 0.0523 -0.0279 -0.0061
C6 -0.0408 0.0187 0.0375
C7 -0.0288 0.2232 0.0457
N8 0.0026 -0.2021 -0.0867
O9 0.0219 0.0454 0.0371
C10 0.0054 0.0585 -0.0084
C11 -0.0032 -0.0020 0.0239
H12 -0.0119 0.0101 -0.0066
H13 -0.0166 0.0025 -0.0083
H14 0.0193 -0.0198 0.0178
H15 -0.0077 -0.0431 -0.0293
H16 0.0079 -0.0303 0.0007
H17 -0.0129 0.0167 -0.0151

Positions:
N1 3.534 5.366 5.926
C2 2.607 4.085 4.595
C3 1.380 2.603 2.538
C4 -0.621 3.542 0.920
C5 -1.821 1.977 -0.785
C6 -0.771 -0.547 -1.296
C7 -2.232 -2.070 -3.125
N8 -1.921 -4.069 -3.954
O9 -0.225 -5.641 -2.780
C10 1.003 -1.565 0.385
C11 2.187 0.057 2.147
H12 -1.094 5.460 1.317
H13 -3.132 2.781 -2.061
H14 -3.676 -0.870 -4.224
H15 -0.360 -7.156 -3.598
H16 1.753 -3.341 0.032
H17 3.596 -0.855 3.445